Conformers of Nc1ccc(/C=C\[C@H](O)F)cc1, computed (isolated molecules, atoms numbered as in the SMILES, hydrogens last, machine-learned potential, ±0.004 eV)

conformer,shape,relative energy (eV)
1,H13-N1-C2-C3 26°; C4-C5-C6-C7 146°; C6-C7-C8-O9 -149°; C7-C8-O9-H20 172°,0.000
2,H13-N1-C2-C3 156°; C4-C5-C6-C7 37°; C6-C7-C8-O9 -103°; C7-C8-O9-H20 -179°,0.018
3,H13-N1-C2-C3 -27°; C4-C5-C6-C7 36°; C6-C7-C8-O9 -103°; C7-C8-O9-H20 180°,0.020
4,H13-N1-C2-C3 25°; C4-C5-C6-C7 41°; C6-C7-C8-O9 40°; C7-C8-O9-H20 -43°,0.068